Calculated reaction enthalpies from bond strengths (isolated molecules, 298.15 K, bond dissociation enthalpies in kJ/mol, from a machine-learned potential, ±2 kJ/mol):

CS(=O)CSC(=O)CC(C)(C)C + C (methane) -> CC(=O)CC(C)(C)C + CS(=O)CS: ΔH 35.1 kJ/mol
  broken: C-S in CS(=O)CSC(=O)CC(C)(C)C 317.0, C-H in C (methane) 438.0
  formed: C-C in CC(=O)CC(C)(C)C 348.0, S-H in CS(=O)CS 371.9

CS(=O)CSC(=O)CCc1ccccc1 + S (hydrogen sulfide) -> SCc1ccccc1 + CC(=O)SCS(C)=O: ΔH 27.3 kJ/mol
  broken: C-C in CS(=O)CSC(=O)CCc1ccccc1 316.1, S-H in S (hydrogen sulfide) 380.5
  formed: C-S in SCc1ccccc1 260.7, C-H in CC(=O)SCS(C)=O 408.6

CS(=O)CSC(=O)CN + CCl (chloromethane) -> CSC(=O)CN + CS(=O)CCl: ΔH 3.3 kJ/mol
  broken: S-C in CS(=O)CSC(=O)CN 313.8, C-Cl in CCl (chloromethane) 349.7
  formed: S-C in CSC(=O)CN 319.2, C-Cl in CS(=O)CCl 341.0